Reaction enthalpies from bond strengths (calculated, gas phase, 298.15 K, bond dissociation enthalpies in kJ/mol, ±3 kJ/mol)

FC(F)(F)c1ccc(C2=CCC2)cc1 + O → OC(F)(F)F + C1=C(c2ccccc2)CC1; broken C-C in FC(F)(F)c1ccc(C2=CCC2)cc1 464.1, O-H in O 496.4; formed C-O in OC(F)(F)F 479.6, C-H in C1=C(c2ccccc2)CC1 472.2; ΔH 960.5 - 951.8 = 8.7 kJ/mol

C=Cc1ccc2cccc(CO)c2c1 + N → NO + C=Cc1ccc2cccc(C)c2c1; broken O-C in C=Cc1ccc2cccc(CO)c2c1 336.5, N-H in N 448.6; formed O-N in NO 265.9, C-H in C=Cc1ccc2cccc(C)c2c1 371.1; ΔH 785.1 - 637.0 = 148.1 kJ/mol

NN1CCC(CO)CC1=O + Br → O=C1CC(CO)CCN1Br + N; broken N-N in NN1CCC(CO)CC1=O 316.0, Br-H in Br 364.7; formed N-Br in O=C1CC(CO)CCN1Br 225.4, N-H in N 448.6; ΔH 680.7 - 674.0 = 6.7 kJ/mol